Calculated bond dissociation enthalpy by substituent (isolated molecules, 298.15 K, ±0.02 eV):

{"substituent": "methyl", "molecule": "Cc1ccc2cc(N(C)C)oc2c1", "product": "Cc1c[c]c2cc(N(C)C)oc2c1 + [H]", "bond_dissociation_enthalpy_ev": 4.905}
{"substituent": "ethyl", "molecule": "CCc1ccc2cc(N(C)C)oc2c1", "product": "CCc1c[c]c2cc(N(C)C)oc2c1 + [H]", "bond_dissociation_enthalpy_ev": 4.906}
{"substituent": "cyclopropyl", "molecule": "CN(C)c1cc2ccc(C3CC3)cc2o1", "product": "CN(C)c1cc2[c]cc(C3CC3)cc2o1 + [H]", "bond_dissociation_enthalpy_ev": 4.907}
{"substituent": "phenyl", "molecule": "CN(C)c1cc2ccc(-c3ccccc3)cc2o1", "product": "CN(C)c1cc2[c]cc(-c3ccccc3)cc2o1 + [H]", "bond_dissociation_enthalpy_ev": 4.911}
{"substituent": "acetamido", "molecule": "CC(=O)Nc1ccc2cc(N(C)C)oc2c1", "product": "CC(=O)Nc1c[c]c2cc(N(C)C)oc2c1 + [H]", "bond_dissociation_enthalpy_ev": 4.918}
{"substituent": "chloro", "molecule": "CN(C)c1cc2ccc(Cl)cc2o1", "product": "CN(C)c1cc2[c]cc(Cl)cc2o1 + [H]", "bond_dissociation_enthalpy_ev": 4.923}
{"substituent": "ethynyl", "molecule": "C#Cc1ccc2cc(N(C)C)oc2c1", "product": "C#Cc1c[c]c2cc(N(C)C)oc2c1 + [H]", "bond_dissociation_enthalpy_ev": 4.923}
{"substituent": "acetyl", "molecule": "CC(=O)c1ccc2cc(N(C)C)oc2c1", "product": "CC(=O)c1c[c]c2cc(N(C)C)oc2c1 + [H]", "bond_dissociation_enthalpy_ev": 4.924}
{"substituent": "methoxycarbonyl", "molecule": "COC(=O)c1ccc2cc(N(C)C)oc2c1", "product": "COC(=O)c1c[c]c2cc(N(C)C)oc2c1 + [H]", "bond_dissociation_enthalpy_ev": 4.926}
{"substituent": "fluoro", "molecule": "CN(C)c1cc2ccc(F)cc2o1", "product": "CN(C)c1cc2[c]cc(F)cc2o1 + [H]", "bond_dissociation_enthalpy_ev": 4.927}
{"substituent": "cyano", "molecule": "CN(C)c1cc2ccc(C#N)cc2o1", "product": "CN(C)c1cc2[c]cc(C#N)cc2o1 + [H]", "bond_dissociation_enthalpy_ev": 4.943}
{"substituent": "nitro", "molecule": "CN(C)c1cc2ccc([N+](=O)[O-])cc2o1", "product": "CN(C)c1cc2[c]cc([N+](=O)[O-])cc2o1 + [H]", "bond_dissociation_enthalpy_ev": 4.949}

{"substituent": "tert-butyl", "molecule": "COc1ccc(C(C)(C)C)o1", "product": "COc1[c]cc(C(C)(C)C)o1 + [H]", "bond_dissociation_enthalpy_ev": 5.230}
{"substituent": "isopropyl", "molecule": "COc1ccc(C(C)C)o1", "product": "COc1[c]cc(C(C)C)o1 + [H]", "bond_dissociation_enthalpy_ev": 5.231}
{"substituent": "benzyl", "molecule": "COc1ccc(Cc2ccccc2)o1", "product": "COc1[c]cc(Cc2ccccc2)o1 + [H]", "bond_dissociation_enthalpy_ev": 5.233}
{"substituent": "acetamido", "molecule": "COc1ccc(NC(C)=O)o1", "product": "COc1[c]cc(NC(C)=O)o1 + [H]", "bond_dissociation_enthalpy_ev": 5.237}
{"substituent": "hydroxymethyl", "molecule": "COc1ccc(CO)o1", "product": "COc1[c]cc(CO)o1 + [H]", "bond_dissociation_enthalpy_ev": 5.238}
{"substituent": "vinyl", "molecule": "C=Cc1ccc(OC)o1", "product": "C=Cc1c[c]c(OC)o1 + [H]", "bond_dissociation_enthalpy_ev": 5.238}
{"substituent": "acetoxy", "molecule": "COc1ccc(OC(C)=O)o1", "product": "COc1[c]cc(OC(C)=O)o1 + [H]", "bond_dissociation_enthalpy_ev": 5.239}
{"substituent": "H", "molecule": "2-methoxyfuran (COc1ccco1)", "product": "COc1[c]cco1 + [H]", "bond_dissociation_enthalpy_ev": 5.241}
{"substituent": "phenyl", "molecule": "COc1ccc(-c2ccccc2)o1", "product": "COc1[c]cc(-c2ccccc2)o1 + [H]", "bond_dissociation_enthalpy_ev": 5.241}
{"substituent": "carbamoyl", "molecule": "COc1ccc(C(N)=O)o1", "product": "COc1[c]cc(C(N)=O)o1 + [H]", "bond_dissociation_enthalpy_ev": 5.246}
{"substituent": "methylsulfonyl", "molecule": "COc1ccc(S(C)(=O)=O)o1", "product": "COc1[c]cc(S(C)(=O)=O)o1 + [H]", "bond_dissociation_enthalpy_ev": 5.252}
{"substituent": "nitro", "molecule": "COc1ccc([N+](=O)[O-])o1", "product": "COc1[c]cc([N+](=O)[O-])o1 + [H]", "bond_dissociation_enthalpy_ev": 5.260}

{"substituent": "nitro", "molecule": "COC(C[N+](=O)[O-])(OC)N(C)C", "product": "C[O] + CO[C](C[N+](=O)[O-])N(C)C", "bond_dissociation_enthalpy_ev": 3.668}
{"substituent": "trimethylsilyl", "molecule": "COC(C[Si](C)(C)C)(OC)N(C)C", "product": "C[O] + CO[C](C[Si](C)(C)C)N(C)C", "bond_dissociation_enthalpy_ev": 3.710}
{"substituent": "trifluoromethoxy", "molecule": "COC(COC(F)(F)F)(OC)N(C)C", "product": "C[O] + CO[C](COC(F)(F)F)N(C)C", "bond_dissociation_enthalpy_ev": 3.744}
{"substituent": "cyclobutyl", "molecule": "COC(CC1CCC1)(OC)N(C)C", "product": "C[O] + CO[C](CC1CCC1)N(C)C", "bond_dissociation_enthalpy_ev": 3.795}
{"substituent": "vinyl", "molecule": "C=CCC(OC)(OC)N(C)C", "product": "C=CC[C](OC)N(C)C + C[O]", "bond_dissociation_enthalpy_ev": 3.803}
{"substituent": "H", "molecule": "COC(C)(OC)N(C)C", "product": "C[O] + CO[C](C)N(C)C", "bond_dissociation_enthalpy_ev": 3.844}